Calculated reaction enthalpies from bond strengths (isolated molecules, 298.15 K, bond dissociation enthalpies in kJ/mol, machine-learned potential, ±2 kJ/mol)

C#CCC(CCOC(C)=O)OC + hydrogen, [H][H] → propyne, C#CC + COCCCOC(C)=O; broken C-C in C#CCC(CCOC(C)=O)OC 316, H-H in hydrogen, [H][H] 435; formed C-H in propyne, C#CC 383, C-H in COCCCOC(C)=O 399; ΔH 751 - 782 = -31 kJ/mol